Computed conformers (gas phase, atoms numbered as in the SMILES, hydrogens last, machine-learned potential, ±0.4 kJ/mol)

COC(=O)Oc1c(S)ccc2nnccc12:

conformer,shape,energy above the lowest (kJ/mol)
1,C1-O2-C3-O4 0°; O2-C3-O5-C6 178°; C3-O5-C6-C7 -100°; C6-C7-S8-H20 -11°,0.00
2,C1-O2-C3-O4 1°; O2-C3-O5-C6 -178°; C3-O5-C6-C7 -74°; C6-C7-S8-H20 56°,4.72
3,C1-O2-C3-O4 1°; O2-C3-O5-C6 3°; C3-O5-C6-C7 94°; C6-C7-S8-H20 14°,5.72
4,C1-O2-C3-O4 -3°; O2-C3-O5-C6 -9°; C3-O5-C6-C7 -88°; C6-C7-S8-H20 -17°,5.82
5,C1-O2-C3-O4 1°; O2-C3-O5-C6 0°; C3-O5-C6-C7 92°; C6-C7-S8-H20 -172°,9.17

COC(=O)Oc1c[nH]nc1CC[C@H](O)[C@H]1CC[C@@H](O)CO[C@H]1SC:

conformer,shape,energy above the lowest (kJ/mol)
1,C1-O2-C3-O4 -1°; O2-C3-O5-C6 -179°; C3-O5-C6-C7 -112°; N9-C10-C11-C12 46°; C10-C11-C12-C13 70°; hydrogen bond O14-H···O4 1.94 Å,0.00
2,C1-O2-C3-O4 -3°; O2-C3-O5-C6 -176°; C3-O5-C6-C7 -132°; N9-C10-C11-C12 -129°; C10-C11-C12-C13 -154°; hydrogen bond O14-H···O4 2.18 Å; hydrogen bond O19-H···O21 2.16 Å,6.28
3,C1-O2-C3-O4 4°; O2-C3-O5-C6 175°; C3-O5-C6-C7 -112°; N9-C10-C11-C12 -111°; C10-C11-C12-C13 179°; hydrogen bond O19-H···O21 2.19 Å,14.36
4,C1-O2-C3-O4 0°; O2-C3-O5-C6 -179°; C3-O5-C6-C7 -1°; N9-C10-C11-C12 -60°; C10-C11-C12-C13 -178°; hydrogen bond O19-H···O21 2.18 Å,15.06
5,C1-O2-C3-O4 0°; O2-C3-O5-C6 180°; C3-O5-C6-C7 110°; N9-C10-C11-C12 -20°; C10-C11-C12-C13 70°; hydrogen bond O14-H···N9 1.87 Å; hydrogen bond O19-H···O21 2.16 Å,24.74